**Computed reaction energies (gas phase, 298.15 K, from a machine-learned potential, ±0.7 kcal/mol)**

reaction: type | ΔH (kcal/mol) | ΔG (kcal/mol)
ClCCCC(Cl)CCl + C (methane) ⇌ CC(Cl)CCl + CCCCl: exchange of groups with methane | 2.5 | -0.1
ClCCCC(Cl)CCl ⇌ C=C(Cl)CCCCl + Cl (hydrogen chloride): loss of hydrogen chloride | 12.8 | 2.0
ClCCCC(Cl)CCl + O (water) ⇌ OCC(Cl)CCCCl + Cl (hydrogen chloride): exchange of chlorine for hydroxyl | 4.2 | 4.4
ClCCCC(Cl)CCl + ClCl (chlorine) ⇌ ClCC(Cl)CCC(Cl)Cl + Cl (hydrogen chloride): chlorination of a saturated carbon | -27.0 | -26.3
CC(C)(CO)C[N+](=O)[O-] + ClCl (chlorine) ⇌ CC(CO)(CCl)C[N+](=O)[O-] + Cl (hydrogen chloride): chlorination of a saturated carbon | -25.9 | -25.5
CC(C)(CO)C[N+](=O)[O-] + C (methane) ⇌ CC(C)CO + CC[N+](=O)[O-]: exchange of groups with methane | 7.2 | 3.4
CC(C)(CO)C[N+](=O)[O-] + ClCl (chlorine) ⇌ CC(C)(CO)C(Cl)[N+](=O)[O-] + Cl (hydrogen chloride): chlorination of a saturated carbon | -23.2 | -23.1
CC(C)(CO)C[N+](=O)[O-] + C (methane) ⇌ CC(C)(C)C[N+](=O)[O-] + CO (methanol): exchange of groups with methane | 7.6 | 5.0
CC(=O)c1cscc1C(C)C + CN (methylamine) ⇌ CN=C(C)c1cscc1C(C)C + O (water): imine formation with methylamine | 1.1 | 2.0
CC(=O)c1cscc1C(C)C + ClCl (chlorine) ⇌ CC(=O)c1cscc1C(C)(C)Cl + Cl (hydrogen chloride): chlorination of a saturated carbon | -29.0 | -27.7
CC(=O)c1cscc1C(C)C + O[N+](=O)[O-] (nitric acid) ⇌ CC(=O)c1csc([N+](=O)[O-])c1C(C)C + O (water): nitration of the aromatic ring with nitric acid | -21.1 | -19.9
CC(=O)c1cscc1C(C)C + ClCl (chlorine) ⇌ CC(=O)c1cscc1C(C)CCl + Cl (hydrogen chloride): chlorination of a saturated carbon | -29.6 | -28.9
FC(F)(F)c1nc2ccc(S)cc2[nH]1 + O[N+](=O)[O-] (nitric acid) ⇌ O=[N+]([O-])c1cc2nc(C(F)(F)F)[nH]c2cc1S + O (water): nitration of the aromatic ring with nitric acid | -25.9 | -23.9
FC(F)(F)c1nc2ccc(S)cc2[nH]1 + ClCl (chlorine) ⇌ FC(F)(F)c1nc2c(Cl)cc(S)cc2[nH]1 + Cl (hydrogen chloride): chlorination of the aromatic ring | -27.4 | -26.8
FC(F)(F)c1nc2ccc(S)cc2[nH]1 + ClCl (chlorine) ⇌ FC(F)(F)c1nc2cc(Cl)c(S)cc2[nH]1 + Cl (hydrogen chloride): chlorination of the aromatic ring | -28.1 | -27.6
FC(F)(F)c1nc2ccc(S)cc2[nH]1 + C (methane) ⇌ Cc1nc2ccc(S)cc2[nH]1 + FC(F)F (fluoroform): exchange of groups with methane | -1.6 | -4.1
C(=C(Oc1ccccc1)C1CC1)C1CC1 + O (water) ⇌ OC(CC1CC1)(Oc1ccccc1)C1CC1: addition of water to the C=C bond | -14.0 | -1.7
C(=C(Oc1ccccc1)C1CC1)C1CC1 + [H][H] (hydrogen) ⇌ CC(C)C(=CC1CC1)Oc1ccccc1: opening of the three-membered ring with hydrogen | -36.4 | -28.5
C(=C(Oc1ccccc1)C1CC1)C1CC1 + C (methane) ⇌ C=C(Oc1ccccc1)C1CC1 + CC1CC1 (methylcyclopropane): exchange of groups with methane | 5.2 | 3.0
C(=C(Oc1ccccc1)C1CC1)C1CC1 + ClCl (chlorine) ⇌ ClC1(C(=CC2CC2)Oc2ccccc2)CC1 + Cl (hydrogen chloride): chlorination of a saturated carbon | -27.4 | -26.5
C#CC1CCCC1O ⇌ C#CC1C=CCC1 + O (water): loss of water | 10.9 | -0.2
C#CC1CCCC1O + [H][H] (hydrogen) ⇌ C=CC1CCCC1O: hydrogenation of the C#C bond to C=C | -39.4 | -30.8
C#CC1CCCC1O ⇌ C#CC1=CCCC1 + O (water): loss of water | 6.6 | -4.6
C#CC1CCCC1O + ClCl (chlorine) ⇌ C#CC1CCC(Cl)C1O + Cl (hydrogen chloride): chlorination of a saturated carbon | -31.1 | -30.2